Calculated deprotonation enthalpy by substituent (gas phase, 298.15 K, ±1.9 kJ/mol)

substituent: molecule | product | deprotonation enthalpy (kJ/mol)
nitro: O=CCNC[N+](=O)[O-] | O=CCN[CH-][N+](=O)[O-] | 1465
acetyl: CC(=O)CNCC=O | CC(=O)[CH-]NCC=O | 1484
carboxy: O=CCNCC(=O)O | O=CCN[CH-]C(=O)O | 1502
methoxycarbonyl: COC(=O)CNCC=O | COC(=O)[CH-]NCC=O | 1517
methylsulfonyl: CS(=O)(=O)CNCC=O | CS(=O)(=O)[CH-]NCC=O | 1527
cyano: N#CCNCC=O | N#C[CH-]NCC=O | 1531
carbamoyl: NC(=O)CNCC=O | NC(=O)[CH-]NCC=O | 1544